Conformers, computed (gas phase, atoms numbered as in the SMILES, hydrogens last, from a machine-learned potential, ±0.4 kJ/mol):

**O[C@H](/C=C/[SiH3])CCl**

conformer,shape,ΔE (kJ/mol)
1,H8-O1-C2-C3 176°; O1-C2-C3-C4 -3°; O1-C2-C6-Cl7 -62°,0.00
2,H8-O1-C2-C3 70°; O1-C2-C3-C4 6°; O1-C2-C6-Cl7 63°,2.02
3,H8-O1-C2-C3 172°; O1-C2-C3-C4 138°; O1-C2-C6-Cl7 -60°,2.34
4,H8-O1-C2-C3 72°; O1-C2-C3-C4 126°; O1-C2-C6-Cl7 61°,6.19
5,H8-O1-C2-C3 -57°; O1-C2-C3-C4 -9°; O1-C2-C6-Cl7 -173°,7.24

16
O[C@H](/C=C/[SiH3])CCl conformer 1, 0.00 kJ/mol
O -0.492 -0.057 -1.981
C -1.062 0.296 -0.743
C 0.017 0.406 0.293
C 1.311 0.150 0.076
Si 2.586 0.304 1.411
C -2.076 -0.742 -0.290
Cl -3.426 -0.838 -1.459
H -1.214 -0.184 -2.602
H -1.575 1.262 -0.819
H -0.328 0.716 1.275
H 1.592 -0.148 -0.929
H 3.289 -0.978 1.616
H 3.594 1.325 1.064
H 1.906 0.694 2.663
H -1.618 -1.725 -0.248
H -2.505 -0.483 0.674

16
O[C@H](/C=C/[SiH3])CCl conformer 2, 2.02 kJ/mol
O -0.224 -0.648 -2.070
C -0.501 -1.098 -0.767
C -0.387 -0.021 0.279
C -0.168 1.272 0.021
Si -0.039 2.542 1.362
C 0.341 -2.314 -0.412
Cl 2.080 -1.902 -0.428
H 0.720 -0.461 -2.111
H -1.538 -1.447 -0.791
H -0.501 -0.363 1.305
H -0.075 1.559 -1.022
H -0.180 1.864 2.666
H -1.100 3.561 1.225
H 1.264 3.236 1.308
H 0.199 -3.099 -1.148
H 0.107 -2.683 0.582

16
O[C@H](/C=C/[SiH3])CCl conformer 3, 2.34 kJ/mol
O 0.297 0.104 2.391
C -0.058 -0.552 1.191
C 0.231 0.391 0.063
C 0.790 0.027 -1.097
Si 1.094 1.224 -2.481
C -1.538 -0.903 1.176
Cl -1.929 -1.983 2.548
H 0.002 -0.449 3.121
H 0.521 -1.471 1.062
H -0.067 1.419 0.244
H 1.083 -1.014 -1.210
H 0.370 0.809 -3.699
H 0.623 2.557 -2.059
H 2.533 1.285 -2.806
H -2.148 -0.012 1.290
H -1.803 -1.431 0.265

16
O[C@H](/C=C/[SiH3])CCl conformer 4, 6.19 kJ/mol
O 0.146 -2.319 -0.857
C 0.433 -1.310 0.092
C -0.241 -0.012 -0.251
C -1.035 0.665 0.586
Si -1.820 2.282 0.126
C 1.934 -1.151 0.280
Cl 2.717 -0.673 -1.257
H 0.630 -2.105 -1.661
H 0.034 -1.673 1.042
H -0.039 0.370 -1.248
H -1.211 0.237 1.570
H -1.475 2.582 -1.276
H -1.326 3.367 0.998
H -3.287 2.214 0.274
H 2.381 -2.096 0.573
H 2.160 -0.378 1.008

**O[C@H](/C=C\[SiH3])CCl**

conformer,shape,ΔE (kJ/mol)
1,H8-O1-C2-C3 169°; O1-C2-C3-C4 -13°; O1-C2-C6-Cl7 -61°,0.00
2,H8-O1-C2-C3 173°; O1-C2-C3-C4 145°; O1-C2-C6-Cl7 -60°,4.26
3,H8-O1-C2-C3 -69°; O1-C2-C3-C4 -19°; O1-C2-C6-Cl7 -176°,7.53
4,H8-O1-C2-C3 -53°; O1-C2-C3-C4 133°; O1-C2-C6-Cl7 -172°,8.07
5,H8-O1-C2-C3 70°; O1-C2-C3-C4 124°; O1-C2-C6-Cl7 61°,8.69

16
O[C@H](/C=C\[SiH3])CCl conformer 1, 0.00 kJ/mol
O -0.950 0.894 0.373
C 0.256 0.512 0.993
C 1.244 0.137 -0.069
C 0.949 -0.083 -1.355
Si -0.711 0.002 -2.218
C 0.046 -0.679 1.914
Cl -1.105 -0.254 3.217
H -1.627 0.963 1.053
H 0.658 1.340 1.586
H 2.265 0.033 0.283
H 1.791 -0.359 -1.984
H -0.447 -0.470 -3.597
H -1.249 1.367 -2.315
H -1.707 -0.913 -1.633
H 0.973 -0.981 2.391
H -0.385 -1.510 1.363

16
O[C@H](/C=C\[SiH3])CCl conformer 2, 4.26 kJ/mol
O -1.609 1.566 -0.787
C -0.841 0.515 -0.240
C 0.425 0.427 -1.039
C 1.622 0.099 -0.537
Si 1.985 -0.264 1.255
C -1.577 -0.813 -0.331
Cl -3.125 -0.721 0.562
H -2.464 1.559 -0.346
H -0.616 0.713 0.814
H 0.296 0.636 -2.096
H 2.447 0.049 -1.240
H 3.301 -0.921 1.351
H 2.006 0.980 2.050
H 0.963 -1.161 1.833
H -1.818 -1.050 -1.363
H -0.994 -1.612 0.116

16
O[C@H](/C=C\[SiH3])CCl conformer 3, 7.53 kJ/mol
O -1.495 0.053 -0.186
C -0.561 -1.008 -0.331
C 0.604 -0.867 0.609
C 0.957 0.276 1.209
Si 0.190 1.970 1.010
C -0.137 -0.938 -1.790
Cl 0.957 -2.284 -2.191
H -1.923 -0.040 0.669
H -1.049 -1.973 -0.164
H 1.181 -1.771 0.769
H 1.830 0.222 1.851
H 1.100 2.912 1.697
H 0.091 2.388 -0.399
H -1.128 2.084 1.667
H -1.006 -1.016 -2.435
H 0.391 -0.009 -1.983

16
O[C@H](/C=C\[SiH3])CCl conformer 4, 8.07 kJ/mol
O 0.767 0.385 -2.241
C 0.053 0.388 -1.008
C 0.071 -0.971 -0.382
C 0.347 -1.251 0.898
Si 0.754 -0.071 2.280
C -1.351 0.821 -1.392
Cl -2.330 1.110 0.065
H 1.642 0.029 -2.075
H 0.468 1.133 -0.326
H -0.179 -1.772 -1.073
H 0.297 -2.301 1.176
H 1.846 -0.657 3.083
H 1.189 1.244 1.776
H -0.419 0.111 3.155
H -1.309 1.748 -1.953
H -1.846 0.055 -1.983